Computed heats of reaction (gas phase, 298.15 K, machine-learned potential, ±2 kJ/mol)

reaction	type	heat of reaction (kJ/mol)
FCCCCC(F)(F)F + methane (C) ⇌ CCCCC(F)(F)F + fluoromethane (CF)	exchange of groups with methane	24
FCCCCC(F)(F)F + chlorine (ClCl) ⇌ FCC(Cl)CCC(F)(F)F + hydrogen chloride (Cl)	chlorination of a saturated carbon	-125
FCCCCC(F)(F)F + chlorine (ClCl) ⇌ FC(Cl)CCCC(F)(F)F + hydrogen chloride (Cl)	chlorination of a saturated carbon	-130
FCCCCC(F)(F)F + methane (C) ⇌ CCCCCF + fluoroform (FC(F)F)	exchange of groups with methane	42
[SiH3]CCC1CCC1 + hydrogen ([H][H]) ⇌ CCCCCC[SiH3]	opening of the four-membered ring with hydrogen	-141
[SiH3]CCC1CCC1 + hydrogen ([H][H]) ⇌ CCC(C)CC[SiH3]	opening of the four-membered ring with hydrogen	-144
[SiH3]CCC1CCC1 + methane (C) ⇌ methylcyclobutane (CC1CCC1) + CC[SiH3]	exchange of groups with methane	14
[SiH3]CCC1CCC1 + chlorine (ClCl) ⇌ [SiH3]CC(Cl)C1CCC1 + hydrogen chloride (Cl)	chlorination of a saturated carbon	-135
[SiH3]CCC1CCC1 + methane (C) ⇌ ethylcyclobutane (CCC1CCC1) + C[SiH3]	exchange of groups with methane	1
[SiH3]CCC1CCC1 + chlorine (ClCl) ⇌ [SiH3]CCC1CCC1Cl + hydrogen chloride (Cl)	chlorination of a saturated carbon	-137
O=S(=O)(O)OCCBr + chlorine (ClCl) ⇌ O=S(=O)(O)OC(Cl)CBr + hydrogen chloride (Cl)	chlorination of a saturated carbon	-111
O=S(=O)(O)OCCBr + methane (C) ⇌ bromomethane (CBr) + CCOS(=O)(=O)O	exchange of groups with methane	7
O=S(=O)(O)OCCBr + water (O) ⇌ O=S(=O)(O)O + OCCBr	hydrolysis of the sulfonate or sulfate	12
O=S(=O)(O)OCCBr + ammonia (N) ⇌ NCCOS(=O)(=O)O + hydrogen bromide (Br)	exchange of bromine for amino	-18
O=S(=O)(O)OCCBr + methane (C) ⇌ bromoethane (CCBr) + COS(=O)(=O)O	exchange of groups with methane	15
O=S(=O)(O)OCCBr + hydrogen chloride (Cl) ⇌ O=S(=O)(O)OCCCl + hydrogen bromide (Br)	exchange of bromine for chlorine	9
O=S(=O)(O)OCCBr + chlorine (ClCl) ⇌ O=S(=O)(O)OCC(Cl)Br + hydrogen chloride (Cl)	chlorination of a saturated carbon	-103
O=S(=O)(O)OCCBr ⇌ C=COS(=O)(=O)O + hydrogen bromide (Br)	loss of hydrogen bromide	70
COC(=O)C=[N+](C)[O-] + water (O) ⇌ methanol (CO) + C[N+]([O-])=CC(=O)O	hydrolysis of the C(=O)-O bond	5
COC(=O)C=[N+](C)[O-] + chlorine (ClCl) ⇌ COC(=O)C=[N+]([O-])CCl + hydrogen chloride (Cl)	chlorination of a saturated carbon	-99
COC(=O)C=[N+](C)[O-] + chlorine (ClCl) ⇌ C[N+]([O-])=CC(=O)OCCl + hydrogen chloride (Cl)	chlorination of a saturated carbon	-117
COC(=O)C=[N+](C)[O-] + methane (C) ⇌ C=[N+](C)[O-] + methyl acetate (COC(C)=O)	exchange of groups with methane	16
COC(=O)C=[N+](C)[O-] + methane (C) ⇌ CC=[N+](C)[O-] + methyl formate (COC=O)	exchange of groups with methane	21